Geometry (calculated, isolated molecules, Å, at the energy minimum):

22
C9H10F2O
C 0.4878 -0.9397 -0.8774
H -3.4678 1.3781 1.3637
C 1.7349 -1.2523 -1.2607
H -0.5153 2.1943 1.6015
H -0.3437 -1.5416 -1.2299
C 0.1782 0.1694 -0.0037
H 4.0685 -2.7340 -1.3248
C -1.0697 0.4864 0.3918
H 1.2001 -2.9512 -2.5113
C -1.3605 1.6018 1.2648
H 3.4074 -4.1152 -2.3431
C 3.3410 -3.0751 -2.0511
H 2.5767 -0.6535 -0.9295
O 3.0764 -2.1624 -3.1124
C -2.5920 1.9356 1.6712
C -2.8312 3.0928 2.5658
C 2.0478 -2.3894 -2.1350
F -3.4468 2.6897 3.7128
H 1.0113 0.7722 0.3434
H -1.9193 3.6218 2.8394
H -1.9074 -0.1114 0.0491
F -3.6763 3.9837 1.9754

Structure: FC(F)/C=C/C=C/C=C/[C@@H]1CO1

22
C9H10F2O
O 1.2575 -2.6833 -1.6422
H -1.4142 -0.9714 2.0909
H 0.2426 -0.7326 -0.5385
H -1.7185 1.3771 2.0224
C -1.1376 0.9134 1.2345
C 2.1087 -3.2833 -0.6656
H 2.6730 -4.1384 -1.0144
C -0.9633 -0.4245 1.2709
H -0.5774 -3.0763 1.2342
C 0.6460 -3.3721 -0.5551
C -0.2271 -1.2168 0.3077
H -0.0184 1.3793 -0.5806
C -0.8253 3.1263 0.2245
H -1.4116 3.6101 0.9961
H 2.6288 -2.5825 -0.0252
F 0.5075 4.9797 -0.2767
H 0.1876 -4.3149 -0.8339
C -0.6120 1.8044 0.2200
C -0.2753 4.0111 -0.8300
H 0.3175 3.4805 -1.5738
C -0.1064 -2.5481 0.4124
F -1.2822 4.6622 -1.4775

Structure: FC(F)/C=C/C=C\C=C\[C@@H]1CO1